Computed vibrations (gas phase, harmonic)

**COc1ccc(CCl)cc1, C8H9ClO**

Frequencies (harmonic, cm-1): 29, 64, 109, 193, 232, 266, 331, 369, 422, 445, 519, 552, 646, 692, 753, 760, 824, 846, 855, 921, 952, 976, 1032, 1082, 1126, 1173, 1183, 1196, 1214, 1248, 1291, 1300, 1336, 1354, 1458, 1480, 1495, 1507, 1518, 1558, 1632, 1665, 3024, 3093, 3098, 3161, 3162, 3178, 3179, 3209, 3222
Zero-point energy: 95.7 kcal/mol
Entropy at 298.15 K (vibrations below 60 cm^-1 counted as 60): 405.9 J/(mol K)
Rotational constants (GHz): 3.415, 0.506, 0.475

**NC(=O)c1cc([N+](=O)[O-])[nH]n1, C4H4N4O3**

Frequencies (harmonic, cm-1): 60, 83, 131, 131, 235, 247, 268, 327, 487, 505, 557, 560, 583, 627, 681, 692, 764, 789, 833, 874, 988, 1032, 1090, 1106, 1203, 1271, 1345, 1381, 1423, 1506, 1529, 1582, 1605, 1625, 1770, 3304, 3607, 3654, 3749
Zero-point energy: 63.2 kcal/mol
Entropy at 298.15 K (vibrations below 60 cm^-1 counted as 60): 405.8 J/(mol K)
Rotational constants (GHz): 3.302, 0.616, 0.519

**c1cc2nnc3ncncc3c2cn1, C9H5N5**

Frequencies (harmonic, cm-1): 90, 103, 211, 236, 243, 405, 424, 442, 450, 518, 519, 542, 552, 648, 667, 751, 767, 771, 841, 852, 859, 930, 942, 945, 1001, 1007, 1009, 1068, 1077, 1155, 1211, 1220, 1257, 1308, 1319, 1339, 1375, 1390, 1428, 1460, 1488, 1526, 1581, 1620, 1631, 1650, 3167, 3180, 3196, 3204, 3220
Zero-point energy: 84.0 kcal/mol
Entropy at 298.15 K (vibrations below 60 cm^-1 counted as 60): 393.7 J/(mol K)
Rotational constants (GHz): 1.714, 0.576, 0.431

**CC(=O)NC=C=CC#N, C6H6N2O**

Frequencies (harmonic, cm-1): 32, 51, 63, 120, 130, 255, 268, 319, 379, 473, 500, 542, 595, 620, 646, 790, 915, 931, 982, 1005, 1059, 1097, 1208, 1254, 1305, 1402, 1416, 1479, 1498, 1558, 1772, 2029, 2280, 3059, 3139, 3163, 3164, 3197, 3655
Zero-point energy: 69.1 kcal/mol
Entropy at 298.15 K (vibrations below 60 cm^-1 counted as 60): 414.8 J/(mol K)
Rotational constants (GHz): 5.429, 0.568, 0.548